## Conformers (computed, gas phase, atoms numbered as in the SMILES, hydrogens last, machine-learned potential, ±0.4 kJ/mol)

### C#CCOC(C)=O

{"conformer": "1", "shape": "C2-C3-O4-C5 -180°; C3-O4-C5-C6 180°", "delta_e_kj_per_mol": 0.0}
{"conformer": "2", "shape": "C2-C3-O4-C5 82°; C3-O4-C5-C6 -177°", "delta_e_kj_per_mol": 0.5}
{"conformer": "3", "shape": "C2-C3-O4-C5 76°; C3-O4-C5-C6 6°", "delta_e_kj_per_mol": 28.6}

### C=C([C@@]1(Cl)OC[C@@H](C)[C@@H]1F)[Si](C)(C)CCN

{"conformer": "1", "shape": "C1-C2-C3-Cl4 37°; C1-C2-Si11-C12 7°; C2-Si11-C14-C15 -66°; Si11-C14-C15-N16 157°; C14-C15-N16-H36 176°", "delta_e_kj_per_mol": 0.0}
{"conformer": "2", "shape": "C1-C2-C3-Cl4 92°; C1-C2-Si11-C12 110°; C2-Si11-C14-C15 69°; Si11-C14-C15-N16 -173°; C14-C15-N16-H36 61°", "delta_e_kj_per_mol": 3.2}
{"conformer": "3", "shape": "C1-C2-C3-Cl4 92°; C1-C2-Si11-C12 -10°; C2-Si11-C14-C15 -46°; Si11-C14-C15-N16 178°; C14-C15-N16-H36 177°", "delta_e_kj_per_mol": 3.4}
{"conformer": "4", "shape": "C1-C2-C3-Cl4 96°; C1-C2-Si11-C12 -27°; C2-Si11-C14-C15 53°; Si11-C14-C15-N16 65°; C14-C15-N16-H36 57°; hydrogen bond N16-H···O5 2.27 Å", "delta_e_kj_per_mol": 4.0}
{"conformer": "5", "shape": "C1-C2-C3-Cl4 36°; C1-C2-Si11-C12 8°; C2-Si11-C14-C15 175°; Si11-C14-C15-N16 -177°; C14-C15-N16-H36 -63°", "delta_e_kj_per_mol": 4.7}

### C#CC(=S)CSC

{"conformer": "1", "shape": "C2-C3-C5-S6 75°; C3-C5-S6-C7 70°", "delta_e_kj_per_mol": 0.0}
{"conformer": "2", "shape": "C2-C3-C5-S6 74°; C3-C5-S6-C7 -90°", "delta_e_kj_per_mol": 7.2}
{"conformer": "3", "shape": "C2-C3-C5-S6 70°; C3-C5-S6-C7 -174°", "delta_e_kj_per_mol": 12.6}

### N#Cc1ccc(COC(=O)OCS)cc1

{"conformer": "1", "shape": "C5-C6-C7-O8 75°; C6-C7-O8-C9 80°; C7-O8-C9-O10 4°; O8-C9-O11-C12 178°; C9-O11-C12-S13 -77°", "delta_e_kj_per_mol": 0.0}
{"conformer": "2", "shape": "C5-C6-C7-O8 -101°; C6-C7-O8-C9 82°; C7-O8-C9-O10 3°; O8-C9-O11-C12 -178°; C9-O11-C12-S13 77°", "delta_e_kj_per_mol": 0.0}
{"conformer": "3", "shape": "C5-C6-C7-O8 101°; C6-C7-O8-C9 -82°; C7-O8-C9-O10 -4°; O8-C9-O11-C12 -175°; C9-O11-C12-S13 77°", "delta_e_kj_per_mol": 3.1}
{"conformer": "4", "shape": "C5-C6-C7-O8 -124°; C6-C7-O8-C9 -177°; C7-O8-C9-O10 -1°; O8-C9-O11-C12 -178°; C9-O11-C12-S13 77°", "delta_e_kj_per_mol": 3.8}
{"conformer": "5", "shape": "C5-C6-C7-O8 101°; C6-C7-O8-C9 -82°; C7-O8-C9-O10 -3°; O8-C9-O11-C12 179°; C9-O11-C12-S13 173°", "delta_e_kj_per_mol": 9.9}